## Calculated effects of one substituent (gas phase, 298.15 K, ±0.6 kcal/mol)

### Exchange of bromine for amino with N

{"substituent": "4-(trifluoromethyl)phenyl", "molecule": "NC(=O)C(Br)Cc1ccc(C(F)(F)F)cc1", "product": "NC(=O)C(N)Cc1ccc(C(F)(F)F)cc1 + Br", "reaction_enthalpy_kcal_per_mol": 0.9}
{"substituent": "hydroxy", "molecule": "NC(=O)C(Br)CO", "product": "NC(=O)C(N)CO + Br", "reaction_enthalpy_kcal_per_mol": 1.2}
{"substituent": "H", "molecule": "CC(Br)C(N)=O", "product": "CC(N)C(N)=O + Br", "reaction_enthalpy_kcal_per_mol": 1.8}
{"substituent": "silyl", "molecule": "NC(=O)C(Br)C[SiH3]", "product": "NC(=O)C(N)C[SiH3] + Br", "reaction_enthalpy_kcal_per_mol": 2.0}
{"substituent": "benzyl", "molecule": "NC(=O)C(Br)CCc1ccccc1", "product": "NC(=O)C(N)CCc1ccccc1 + Br", "reaction_enthalpy_kcal_per_mol": 2.1}
{"substituent": "methyl", "molecule": "CCC(Br)C(N)=O", "product": "CCC(N)C(N)=O + Br", "reaction_enthalpy_kcal_per_mol": 2.6}

### Imine formation with methylamine with CN

{"substituent": "2-hydroxyethyl", "molecule": "COC(CC=O)CCCO", "product": "CN=CCC(CCCO)OC + O", "reaction_enthalpy_kcal_per_mol": -6.1}
{"substituent": "hydroxymethyl", "molecule": "COC(CC=O)CCO", "product": "CN=CCC(CCO)OC + O", "reaction_enthalpy_kcal_per_mol": -5.8}
{"substituent": "methoxycarbonyl", "molecule": "COC(=O)CC(CC=O)OC", "product": "CN=CCC(CC(=O)OC)OC + O", "reaction_enthalpy_kcal_per_mol": -5.4}
{"substituent": "4-methylphenyl", "molecule": "COC(CC=O)Cc1ccc(C)cc1", "product": "CN=CCC(Cc1ccc(C)cc1)OC + O", "reaction_enthalpy_kcal_per_mol": -4.4}
{"substituent": "dimethylphosphino", "molecule": "COC(CC=O)CP(C)C", "product": "CN=CCC(CP(C)C)OC + O", "reaction_enthalpy_kcal_per_mol": -4.4}
{"substituent": "H", "molecule": "COC(C)CC=O", "product": "CN=CCC(C)OC + O", "reaction_enthalpy_kcal_per_mol": -4.3}
{"substituent": "methoxy", "molecule": "COCC(CC=O)OC", "product": "CN=CCC(COC)OC + O", "reaction_enthalpy_kcal_per_mol": -4.3}
{"substituent": "acetoxy", "molecule": "COC(CC=O)COC(C)=O", "product": "CN=CCC(COC(C)=O)OC + O", "reaction_enthalpy_kcal_per_mol": -3.3}

### Proton affinity

{"substituent": "nitro", "molecule": "C=CC(OC(=O)CCCO)[N+](=O)[O-]", "product": "C=CC(OC(=[OH+])CCCO)[N+](=O)[O-]", "proton_affinity_kcal_per_mol": 207.6}
{"substituent": "4-chlorophenyl", "molecule": "C=CC(OC(=O)CCCO)c1ccc(Cl)cc1", "product": "C=CC(OC(=[OH+])CCCO)c1ccc(Cl)cc1", "proton_affinity_kcal_per_mol": 215.7}
{"substituent": "formyl", "molecule": "C=CC(C=O)OC(=O)CCCO", "product": "C=CC(C=O)OC(=[OH+])CCCO", "proton_affinity_kcal_per_mol": 216.2}
{"substituent": "H", "molecule": "C=CCOC(=O)CCCO", "product": "C=CCOC(=[OH+])CCCO", "proton_affinity_kcal_per_mol": 216.8}
{"substituent": "cyclopropyl", "molecule": "C=CC(OC(=O)CCCO)C1CC1", "product": "C=CC(OC(=[OH+])CCCO)C1CC1", "proton_affinity_kcal_per_mol": 219.4}
{"substituent": "2-oxopropyl", "molecule": "C=CC(CC(C)=O)OC(=O)CCCO", "product": "C=CC(CC(C)=O)OC(=[OH+])CCCO", "proton_affinity_kcal_per_mol": 223.9}